One bond to hydrogen stretched or pressed, calculated positions (Å) and forces (eV/Å, ±0.009). Atoms in the order of the SMILES, hydrogens last

molecule	bond	relaxed length (Å)	length (Å)	force on H, away from its neighbour (eV/Å)	energy above the relaxed shape (eV)
CC(C)(C)/C=C(\CO)C1CC1	C3–H15	1.091	1.199	-2.622	0.158
C=C(C)[C@H]1COC(=O)[C@H]1c1ccc([N+](=O)[O-])cc1	C12–H29	1.078	1.402	-4.947	1.074
C=CCCCCCC#N	C4–H16	1.094	1.205	-2.550	0.156
C=C[C@H](CN)O/C=C/O	C1–H10	1.081	1.188	-2.809	0.168
COC(=O)[C@H]1C=C1P(C)C	C9–H17	1.088	1.415	-4.530	0.999
CC(C)(C)[C@H](C#N)CS(C)(=O)=O	C1–H15	1.089	0.959	6.461	0.373

CC(C)(C)/C=C(\CO)C1CC1:

atom x y z Fx Fy Fz
C1 -0.480 -0.139 2.417 -0.004 -0.010 0.001
C2 0.141 -0.967 1.286 0.025 -0.030 0.142
C3 -0.363 -2.406 1.433 0.645 -0.830 2.066
C4 1.667 -0.983 1.418 0.034 -0.003 0.009
C5 -0.286 -0.471 -0.086 -0.020 -0.048 -0.010
C6 -0.170 0.745 -0.638 0.002 0.010 0.003
C7 0.390 1.957 0.056 0.006 0.019 0.015
O8 -0.644 2.875 0.410 0.023 0.002 -0.024
C9 -0.645 1.035 -2.020 -0.015 0.011 -0.008
C10 0.336 0.952 -3.163 -0.018 -0.039 0.018
C11 -0.805 -0.026 -3.062 0.032 0.000 0.004
H12 -1.566 -0.115 2.320 0.005 -0.004 0.002
H13 -0.114 0.885 2.433 0.006 0.018 -0.002
H14 -0.238 -0.589 3.382 -0.001 0.004 -0.018
H15 -0.040 -2.857 2.496 -0.714 0.969 -2.330
H16 -1.451 -2.444 1.364 0.007 -0.039 0.080
H17 0.051 -3.044 0.652 0.037 -0.044 0.077
H18 1.956 -1.405 2.383 -0.015 0.010 -0.022
H19 2.112 -1.596 0.633 -0.004 0.004 0.007
H20 2.094 0.016 1.345 -0.005 -0.006 -0.005
H21 -0.757 -1.229 -0.705 0.002 0.000 -0.002
H22 0.981 1.692 0.931 -0.005 0.001 -0.016
H23 1.035 2.503 -0.631 -0.007 -0.007 0.009
H24 -1.284 2.390 0.936 -0.012 -0.012 0.016
H25 -1.336 1.867 -2.078 0.011 -0.012 0.005
H26 1.322 0.575 -2.933 -0.005 0.006 -0.003
H27 0.298 1.711 -3.929 0.000 0.012 -0.006
H28 -0.557 -1.043 -2.800 -0.003 0.013 -0.007
H29 -1.622 0.074 -3.760 -0.007 0.003 -0.002

C=C(C)[C@H]1COC(=O)[C@H]1c1ccc([N+](=O)[O-])cc1:

atom x y z Fx Fy Fz
C1 -2.699 0.952 0.048 0.004 -0.002 -0.001
C2 -1.898 0.082 0.667 0.014 0.004 0.024
C3 -1.232 0.406 1.972 0.004 0.015 -0.012
C4 -1.591 -1.287 0.103 -0.002 -0.005 -0.006
C5 -2.668 -1.848 -0.823 -0.012 0.014 -0.017
O6 -2.369 -1.338 -2.135 -0.009 -0.014 0.034
C7 -1.070 -0.968 -2.205 0.005 0.024 -0.034
O8 -0.588 -0.492 -3.189 0.005 -0.005 0.009
C9 -0.391 -1.283 -0.878 0.033 -0.028 0.023
C10 0.780 -0.416 -0.527 0.022 0.079 -0.008
C11 1.815 -0.961 0.236 0.167 -0.164 0.149
C12 2.881 -0.180 0.659 3.133 -1.755 2.359
C13 2.898 1.157 0.296 0.284 -0.097 0.194
N14 4.016 1.997 0.743 0.076 -0.044 0.066
O15 4.029 3.163 0.378 -0.013 0.011 -0.009
O16 4.861 1.479 1.456 0.049 0.137 -0.017
C17 1.899 1.725 -0.478 -0.068 -0.070 -0.005
C18 0.837 0.931 -0.888 -0.035 0.004 -0.019
H19 -2.879 1.928 0.476 -0.009 0.015 0.005
H20 -3.186 0.728 -0.890 -0.005 -0.006 -0.015
H21 -0.147 0.316 1.895 -0.005 -0.003 -0.003
H22 -1.471 1.417 2.294 0.000 -0.010 -0.001
H23 -1.557 -0.292 2.746 -0.002 -0.005 0.009
H24 -1.403 -1.976 0.928 -0.003 0.005 -0.005
H25 -3.671 -1.522 -0.565 0.003 0.005 0.000
H26 -2.634 -2.936 -0.861 0.004 -0.016 -0.001
H27 -0.041 -2.317 -0.974 -0.010 0.010 0.000
H28 1.785 -2.007 0.508 -0.016 -0.005 -0.009
H29 3.925 -0.708 1.432 -3.659 1.911 -2.726
H30 1.959 2.768 -0.746 0.022 0.008 0.005
H31 0.056 1.360 -1.497 0.022 -0.010 0.012

C=CCCCCCC#N:

atom x y z Fx Fy Fz
C1 -3.208 -0.521 0.315 0.017 0.008 -0.025
C2 -2.509 0.599 0.495 -0.037 -0.040 0.019
C3 -1.682 1.268 -0.556 0.024 0.095 0.077
C4 -0.202 1.356 -0.176 0.160 1.021 1.969
C5 0.463 -0.009 -0.072 0.034 0.090 0.108
C6 1.932 0.090 0.313 -0.020 0.008 -0.009
C7 2.607 -1.277 0.425 -0.005 -0.024 0.015
C8 2.618 -1.987 -0.855 0.008 0.009 0.005
N9 2.615 -2.522 -1.880 -0.002 -0.006 -0.010
H10 -3.221 -1.024 -0.643 0.002 0.001 0.008
H11 -3.787 -0.960 1.115 -0.007 0.002 0.010
H12 -2.517 1.073 1.472 0.010 0.011 -0.006
H13 -1.786 0.728 -1.501 0.024 -0.007 0.008
H14 -2.062 2.279 -0.722 0.008 -0.017 0.000
H15 0.323 1.959 -0.919 0.016 0.062 0.081
H16 -0.096 1.937 0.874 -0.214 -1.221 -2.228
H17 0.372 -0.527 -1.031 -0.011 0.020 -0.013
H18 -0.066 -0.619 0.663 -0.009 -0.016 0.007
H19 2.027 0.592 1.278 -0.011 -0.003 -0.007
H20 2.469 0.698 -0.418 0.004 -0.002 0.004
H21 3.638 -1.177 0.765 -0.001 0.000 -0.007
H22 2.082 -1.900 1.151 0.010 0.009 -0.006

C=C[C@H](CN)O/C=C/O:

atom x y z Fx Fy Fz
C1 1.151 -1.945 1.447 0.908 -0.852 2.275
C2 1.137 -0.644 1.161 0.053 -0.019 0.137
C3 0.664 -0.083 -0.142 -0.015 -0.035 -0.064
C4 1.776 0.664 -0.869 -0.013 0.008 0.016
N5 1.400 1.244 -2.148 -0.001 0.004 0.020
O6 -0.379 0.877 0.061 0.013 -0.006 0.010
C7 -1.556 0.329 0.508 -0.029 0.012 -0.014
C8 -2.707 0.649 -0.080 0.020 -0.019 0.027
O9 -3.944 0.248 0.334 0.003 0.008 -0.021
H10 1.565 -2.349 2.485 -0.977 0.948 -2.457
H11 0.792 -2.677 0.735 0.026 -0.053 0.076
H12 1.492 0.082 1.884 0.001 0.005 -0.001
H13 0.282 -0.890 -0.780 0.006 0.015 0.012
H14 2.611 -0.020 -1.018 -0.001 -0.002 -0.002
H15 2.124 1.466 -0.216 0.006 -0.001 -0.004
H16 1.135 0.515 -2.797 -0.003 -0.008 -0.014
H17 0.585 1.829 -2.019 0.004 -0.005 -0.002
H18 -1.496 -0.323 1.375 0.000 -0.008 0.005
H19 -2.746 1.293 -0.944 -0.001 0.015 -0.016
H20 -3.850 -0.302 1.115 0.001 -0.008 0.018

COC(=O)[C@H]1C=C1P(C)C:

atom x y z Fx Fy Fz
C1 -0.261 3.599 -0.788 0.002 0.009 -0.034
O2 0.447 2.441 -1.241 -0.008 0.013 0.001
C3 0.561 1.466 -0.323 -0.015 0.004 0.021
O4 0.106 1.549 0.793 0.006 -0.005 -0.015
C5 1.295 0.295 -0.871 0.005 -0.014 -0.028
C6 2.092 -0.553 0.069 -0.002 -0.020 0.016
C7 0.955 -1.065 -0.277 0.009 0.021 -0.002
P8 -0.311 -2.320 -0.329 0.231 -0.113 -0.067
C9 -0.083 -3.019 1.352 3.265 -1.759 0.079
C10 -1.768 -1.237 -0.053 -0.017 -0.052 0.121
H11 -1.276 3.335 -0.505 -0.009 -0.007 0.002
H12 -0.263 4.287 -1.626 0.000 -0.008 0.008
H13 0.241 4.038 0.069 0.014 0.007 0.017
H14 1.581 0.384 -1.914 -0.005 0.005 0.015
H15 3.008 -0.592 0.626 -0.012 -0.005 -0.008
H16 -0.107 -2.242 2.115 0.274 -0.109 0.051
H17 1.156 -3.700 1.411 -3.970 2.174 -0.174
H18 -0.875 -3.742 1.543 0.223 -0.180 0.026
H19 -1.636 -0.589 0.812 -0.013 0.019 0.003
H20 -2.644 -1.869 0.086 0.004 0.014 -0.008
H21 -1.930 -0.625 -0.939 0.018 0.005 -0.023

CC(C)(C)[C@H](C#N)CS(C)(=O)=O:

atom x y z Fx Fy Fz
C1 0.424 -2.594 -0.335 1.063 0.012 6.056
C2 0.848 -1.209 0.154 0.017 -0.019 0.138
C3 1.141 -1.291 1.651 -0.020 0.069 0.008
C4 2.094 -0.757 -0.602 0.016 -0.008 0.018
C5 -0.333 -0.224 -0.080 0.006 -0.029 -0.018
C6 -0.755 -0.254 -1.486 0.000 -0.004 0.010
N7 -1.071 -0.245 -2.599 0.005 -0.012 -0.006
C8 -0.027 1.219 0.328 0.020 0.007 0.038
S9 -1.463 2.209 0.710 -0.008 0.001 -0.045
C10 -2.208 2.599 -0.840 -0.015 0.031 0.010
O11 -0.968 3.426 1.280 0.000 0.008 0.010
O12 -2.370 1.378 1.450 -0.010 -0.010 0.012
H13 1.215 -3.314 -0.126 -0.006 0.008 0.093
H14 -0.481 -2.927 0.175 0.029 -0.003 0.100
H15 0.257 -2.599 -1.279 -1.118 0.000 -6.364
H16 1.532 -0.356 2.052 -0.003 -0.019 0.004
H17 0.244 -1.558 2.214 0.018 0.006 -0.014
H18 1.892 -2.058 1.830 0.015 -0.022 -0.001
H19 2.457 0.206 -0.240 -0.008 -0.015 -0.010
H20 2.893 -1.485 -0.460 -0.014 0.017 -0.006
H21 1.900 -0.674 -1.672 0.001 0.005 -0.019
H22 -1.178 -0.569 0.520 -0.004 0.000 0.009
H23 0.510 1.243 1.276 -0.008 0.002 -0.022
H24 0.561 1.758 -0.413 0.003 0.002 -0.003
H25 -3.061 3.229 -0.592 0.025 -0.012 -0.001
H26 -2.536 1.693 -1.338 -0.002 -0.013 -0.003
H27 -1.497 3.150 -1.449 -0.001 -0.001 0.003